Proton affinities (computed, isolated molecules, 298.15 K, from a machine-learned potential, ±0.4 kcal/mol)

**CC(N)(N)O**

ion formed: atom, proton affinity (kcal/mol)
CC(N)([NH3+])O: N, 217.8

**CC(N)(O)B(O)O**

CC([NH3+])(O)B(O)O: N, 220.2

**CC(N)(O)C#N**

CC([NH3+])(O)C#N: N, 200.0
CC(N)(O)C#[NH+]: N, 189.0

**CC(N)(O)C(F)(F)F**

CC([NH3+])(O)C(F)(F)F: N, 204.6

**CC(N)(O)C(F)F**

CC([NH3+])(O)C(F)F: N, 209.9

**CC(N)(O)C1CC1**

CC([NH3+])(O)C1CC1: N, 220.6

**CC(N)(O)C1CO1**

CC([NH3+])(O)C1CO1: N, 215.6

**CC(N)(O)C=O**

CC([NH3+])(O)C=O: N, 210.2